Calculated vibrations (isolated molecules, harmonic):

CC(=O)O[C@H]1CCC(=O)[C@@H](CO)C1, C9H14O4:

Vibrational wavenumbers, cm⁻¹: 42, 55, 67, 87, 100, 138, 172, 204, 255, 265, 289, 332, 373, 445, 461, 497, 522, 542, 597, 612, 667, 706, 742, 829, 899, 912, 935, 968, 999, 1014, 1062, 1073, 1076, 1091, 1101, 1122, 1136, 1156, 1189, 1232, 1252, 1271, 1281, 1288, 1326, 1348, 1360, 1385, 1400, 1406, 1407, 1422, 1440, 1477, 1480, 1488, 1496, 1507, 1515, 1761, 1798, 3011, 3020, 3033, 3035, 3043, 3065, 3067, 3092, 3097, 3117, 3126, 3142, 3183, 3799
Zero-point energy: 597.6 kJ/mol
Entropy at 298.15 K (vibrations below 60 cm^-1 counted as 60): 481.0 J/(mol K)
Rotational constants (GHz): 1.894, 0.382, 0.341

CC(=O)O[C@H]1CCC(=O)[C@@H](Cc2ccccc2)C1, C15H18O3:

Vibrational wavenumbers, cm⁻¹: 24, 38, 40, 52, 63, 77, 93, 104, 158, 182, 228, 256, 264, 315, 343, 380, 406, 411, 443, 481, 503, 527, 561, 603, 611, 629, 667, 711, 714, 749, 785, 816, 857, 861, 884, 905, 922, 935, 946, 988, 998, 1005, 1012, 1019, 1047, 1051, 1072, 1073, 1084, 1099, 1115, 1134, 1153, 1172, 1178, 1199, 1223, 1236, 1249, 1279, 1285, 1299, 1321, 1331, 1339, 1350, 1361, 1364, 1392, 1403, 1406, 1421, 1479, 1481, 1486, 1488, 1490, 1496, 1513, 1534, 1632, 1655, 1772, 1797, 2997, 3031, 3033, 3044, 3056, 3066, 3066, 3100, 3104, 3116, 3126, 3141, 3164, 3170, 3182, 3185, 3195, 3207
Zero-point energy: 795.6 kJ/mol
Entropy at 298.15 K (vibrations below 60 cm^-1 counted as 60): 559.6 J/(mol K)
Rotational constants (GHz): 0.547, 0.246, 0.188

CC(=O)O[C@H]1CCC(=O)[C@H](N(C)C)C1, C10H17NO3:

Vibrational wavenumbers, cm⁻¹: 39, 46, 55, 81, 102, 136, 147, 200, 220, 239, 253, 261, 298, 329, 377, 382, 424, 444, 467, 502, 593, 606, 640, 644, 730, 761, 843, 874, 897, 921, 948, 986, 991, 1046, 1049, 1072, 1073, 1087, 1096, 1110, 1123, 1151, 1172, 1188, 1229, 1235, 1270, 1283, 1323, 1331, 1345, 1348, 1375, 1388, 1396, 1416, 1421, 1443, 1472, 1480, 1480, 1487, 1488, 1492, 1500, 1508, 1513, 1525, 1782, 1799, 2949, 2955, 3021, 3046, 3050, 3053, 3065, 3069, 3085, 3094, 3102, 3112, 3116, 3128, 3139, 3152, 3182
Zero-point energy: 701.3 kJ/mol
Entropy at 298.15 K (vibrations below 60 cm^-1 counted as 60): 507.0 J/(mol K)
Rotational constants (GHz): 0.990, 0.496, 0.391

CC(=O)O[C@H]1CCC(=O)[C@@H](N(C)C)C1, C10H17NO3:

Vibrational wavenumbers, cm⁻¹: 39, 51, 62, 79, 100, 120, 144, 183, 234, 249, 259, 268, 294, 312, 350, 383, 420, 438, 464, 514, 533, 602, 614, 659, 718, 769, 848, 882, 908, 924, 968, 999, 1008, 1044, 1066, 1073, 1074, 1091, 1104, 1118, 1124, 1147, 1182, 1194, 1232, 1253, 1277, 1286, 1309, 1327, 1334, 1344, 1354, 1400, 1401, 1416, 1422, 1444, 1473, 1480, 1481, 1488, 1492, 1495, 1508, 1510, 1517, 1525, 1785, 1797, 2950, 2954, 3008, 3034, 3045, 3047, 3065, 3067, 3072, 3084, 3104, 3114, 3120, 3127, 3142, 3150, 3182
Zero-point energy: 701.2 kJ/mol
Entropy at 298.15 K (vibrations below 60 cm^-1 counted as 60): 510.1 J/(mol K)
Rotational constants (GHz): 1.059, 0.429, 0.342

CC(=O)O[C@H]1CCC(=O)[C@@H](S(C)(=O)=O)C1, C9H14O5S:

Vibrational wavenumbers, cm⁻¹: 48, 52, 68, 78, 93, 113, 136, 179, 199, 230, 234, 252, 295, 341, 356, 367, 412, 436, 479, 497, 509, 562, 602, 617, 645, 688, 737, 767, 783, 861, 886, 920, 957, 979, 984, 992, 1006, 1043, 1072, 1076, 1091, 1107, 1158, 1178, 1213, 1240, 1258, 1268, 1290, 1294, 1353, 1355, 1367, 1378, 1383, 1397, 1400, 1417, 1461, 1466, 1469, 1478, 1482, 1486, 1497, 1764, 1804, 3046, 3052, 3056, 3059, 3065, 3086, 3096, 3106, 3120, 3130, 3142, 3168, 3176, 3182
Zero-point energy: 610.6 kJ/mol
Entropy at 298.15 K (vibrations below 60 cm^-1 counted as 60): 519.4 J/(mol K)
Rotational constants (GHz): 0.781, 0.544, 0.400

CC(=O)O[C@H]1CCC(=O)[C@H](S)C1, C8H12O3S:

Vibrational wavenumbers, cm⁻¹: 44, 49, 54, 81, 124, 151, 210, 225, 249, 291, 314, 332, 410, 442, 472, 555, 599, 630, 641, 716, 724, 819, 860, 872, 908, 924, 974, 991, 1002, 1048, 1054, 1073, 1096, 1104, 1151, 1169, 1231, 1240, 1274, 1287, 1336, 1345, 1359, 1379, 1389, 1396, 1415, 1479, 1480, 1486, 1488, 1498, 1773, 1802, 2680, 3046, 3051, 3054, 3059, 3066, 3100, 3106, 3118, 3130, 3140, 3183
Zero-point energy: 506.9 kJ/mol
Entropy at 298.15 K (vibrations below 60 cm^-1 counted as 60): 470.1 J/(mol K)
Rotational constants (GHz): 1.276, 0.529, 0.436